Enthalpies of isomers, computed (isolated molecules, 298.15 K)

**C16H12ClF (±1.2 kJ/mol)**

| isomer | ΔH relative to the lowest isomer listed (kJ/mol) |
| --- | --- |
| Fc1ccc(/C=C/C=C/c2ccc(Cl)cc2)cc1 | 0 |
| Fc1ccc(/C=C\C=C\c2ccc(Cl)cc2)cc1 | 9 |
| Fc1ccc(/C=C/C=C\c2ccc(Cl)cc2)cc1 | 9 |
| Fc1ccc(/C=C\C=C/c2ccc(Cl)cc2)cc1 | 18 |

**C9H9Cl (±1.9 kJ/mol)**

| isomer | ΔH relative to the lowest isomer listed (kJ/mol) |
| --- | --- |
| C/C=C/c1ccc(Cl)cc1 | 0 |
| C=C(Cl)c1cccc(C)c1 | 1 |
| C=C(C)c1ccc(Cl)cc1 | 2 |
| Cc1cccc(/C=C/Cl)c1 | 3 |
| C=Cc1c(C)cccc1Cl | 12 |
| C=CCc1cccc(Cl)c1 | 18 |
| Clc1cccc(C2CC2)c1 | 40 |
| Clc1ccccc1C1CC1 | 43 |
| ClC[C@H]1C=CC2=CC=C[C@H]21 | 110 |
| C#CC[C@@H]1C=C[C@@H](Cl)C=C1 | 212 |
| C#C[C@@H]1C=C[C@H](CCl)C=C1 | 224 |
| C#CC/C=C/C=C/C=C\Cl | 270 |

**C9H21NO2 (±2 kJ/mol)**

| isomer | ΔH relative to the lowest isomer listed (kJ/mol) |
| --- | --- |
| CN(C)[C@H](O)[C@H](O)CC(C)(C)C | 0 |
| CO[C@](O)(CC(C)(C)C)N(C)C | 22 |
| CO[C@](O)(CN(C)C)C(C)(C)C | 34 |

**C7H8N2 (±0.8 kJ/mol)**

| isomer | ΔH relative to the lowest isomer listed (kJ/mol) |
| --- | --- |
| C/N=C/c1ccncc1 | 0 |
| C/N=C\c1ccncc1 | 25 |

**C11H16N2O4S (±3 kJ/mol)**

| isomer | ΔH relative to the lowest isomer listed (kJ/mol) |
| --- | --- |
| COc1ccc([C@H](N)C(=O)NCS(C)(=O)=O)cc1 | 0 |
| CCOc1cc(C(=O)O[C@H]2NCCCCS2)on1 | 160 |

**C7H9F3O3 (±2 kJ/mol)**

| isomer | ΔH relative to the lowest isomer listed (kJ/mol) |
| --- | --- |
| O=CC[C@H](CC(=O)O)CC(F)(F)F | 0 |
| COC(=O)C[C@H](CC=O)C(F)(F)F | 45 |
| COC(=O)[C@H](CC=O)CC(F)(F)F | 46 |
| CC(=O)C[C@H](CC=O)OC(F)(F)F | 80 |
| CC(=O)C[C@H](C=O)COC(F)(F)F | 81 |
| O=CC[C@H](C[C@@H]1CO1)OC(F)(F)F | 196 |